# Computed electron affinities of radicals (isolated molecules, 298.15 K, machine-learned potential, ±0.6 kcal/mol)

radical: anion; electron affinity (kcal/mol)
[CH2]C(=O)Oc1cccc(NCBr)c1: [CH2-]C(=O)Oc1cccc(NCBr)c1; 52.6
[CH2]C(=O)Oc1cccc(NCC#N)c1: [CH2-]C(=O)Oc1cccc(NCC#N)c1; 53.0
CC(=O)Oc1cccc([N]CC#N)c1: CC(=O)Oc1cccc([N-]CC#N)c1; 58.2
CC(=O)Oc1cccc(N[CH]C#N)c1: CC(=O)Oc1cccc(N[CH-]C#N)c1; 38.8
[CH2]C(=O)Oc1cccc(NCC(=O)O)c1: [CH2-]C(=O)Oc1cccc(NCC(=O)O)c1; 53.6
CC(=O)Oc1cccc([N]CC(=O)O)c1: CC(=O)Oc1cccc([N-]CC(=O)O)c1; 63.3
CC(=O)Oc1cccc(N[CH]C(=O)O)c1: CC(=O)Oc1cccc(N[CH-]C(=O)O)c1; 36.0
[CH2]C(=O)Oc1cccc(NCC(C)(C)C)c1: [CH2-]C(=O)Oc1cccc(NCC(C)(C)C)c1; 49.6
CC(=O)Oc1cccc([N]CC(C)(C)C)c1: CC(=O)Oc1cccc([N-]CC(C)(C)C)c1; 47.3
[CH2]C(=O)Oc1cccc(NCC(F)(F)F)c1: [CH2-]C(=O)Oc1cccc(NCC(F)(F)F)c1; 53.5
CC(=O)Oc1cccc([N]CC(F)(F)F)c1: CC(=O)Oc1cccc([N-]CC(F)(F)F)c1; 55.3
[CH2]C(=O)Oc1cccc(NCC2CC2)c1: [CH2-]C(=O)Oc1cccc(NCC2CC2)c1; 50.0
CC(=O)Oc1cccc([N]CC2CC2)c1: CC(=O)Oc1cccc([N-]CC2CC2)c1; 45.8